Calculated proton affinities (gas phase, 298.15 K, ±2 kJ/mol)

C=C(C1CO1)S(C)=O

ion formed	atom	proton affinity (kJ/mol)
C=C(C1CO1)S(C)=[OH+]	O	883.1

COC1CCC(SC)C1

ion formed	atom	proton affinity (kJ/mol)
C[OH+]C1CCC(SC)C1	O	884.9
COC1CCC([SH+]C)C1	S	874.2

CC(=O)C1C=CCOO1

ion formed	atom	proton affinity (kJ/mol)
CC(=[OH+])C1C=CCOO1	O	841.2
CC(=O)C1C=CCO[OH+]1	O	760.8